## Bond lengths and angles of C=C(/C=C\Oc1ccccc1)C1CCC1, computed (gas phase, atoms numbered as in the SMILES, hydrogens last)

bond: length (Å)
C1=C2: 1.343
C2-C3: 1.465
C3=C4: 1.337
C4-O5: 1.368
O5-C6: 1.371
C6:C7: 1.392
C7:C8: 1.387
C8:C9: 1.393
C9:C10: 1.388
C10:C11: 1.393
C2-C12: 1.498
C12-C13: 1.551
C13-C14: 1.543
C14-C15: 1.544
C11:C6: 1.390
C15-C12: 1.544

angle: value (degrees)
C1-C2-C3: 118.4
C1-C2-C12: 121.9
C3-C2-C12: 119.6
C2-C3-C4: 129.2
C3-C4-O5: 123.4
C4-O5-C6: 117.3
O5-C6-C7: 116.3
O5-C6-C11: 122.9
C7-C6-C11: 120.8
C6-C7-C8: 119.4
C7-C8-C9: 120.5
C8-C9-C10: 119.5
C9-C10-C11: 120.7
C10-C11-C6: 119.0